Tautomers, computed (gas phase, 298.15 K, machine-learned potential, ±0.5 kcal/mol):

{"tautomer_a": "NNC1CCC(C(=O)O)CC1", "tautomer_b": "NNC1CCC(=C(O)O)CC1", "delta_h_a_to_b_kcal_per_mol": 25.9, "delta_g_a_to_b_kcal_per_mol": 25.3, "b_at_equilibrium": "<1"}
{"tautomer_a": "NC(Cl)C(=O)OCCO", "tautomer_b": "NC(Cl)=C(O)OCCO", "delta_h_a_to_b_kcal_per_mol": 28.0, "delta_g_a_to_b_kcal_per_mol": 27.8, "b_at_equilibrium": "<1"}
{"tautomer_a": "NC(Cl)C(=O)OCCO", "tautomer_b": "N=C(Cl)C(O)OCCO", "delta_h_a_to_b_kcal_per_mol": 17.9, "delta_g_a_to_b_kcal_per_mol": 18.2, "b_at_equilibrium": "<1"}
{"tautomer_a": "COC1C(=O)NC(=O)C1S", "tautomer_b": "COc1c(O)[nH]c(O)c1S", "delta_h_a_to_b_kcal_per_mol": 31.4, "delta_g_a_to_b_kcal_per_mol": 30.5, "b_at_equilibrium": "<1"}
{"tautomer_a": "COC1C(=O)NC(=O)C1S", "tautomer_b": "COC1C(=O)NC(O)=C1S", "delta_h_a_to_b_kcal_per_mol": 18.4, "delta_g_a_to_b_kcal_per_mol": 18.0, "b_at_equilibrium": "<1"}
{"tautomer_a": "COC1C(=O)NC(=O)C1S", "tautomer_b": "COC1=C(S)C(O)NC1=O", "delta_h_a_to_b_kcal_per_mol": 15.4, "delta_g_a_to_b_kcal_per_mol": 14.9, "b_at_equilibrium": "<1"}
{"tautomer_a": "COC1C(=O)NC(=O)C1S", "tautomer_b": "COC1C(=S)C(O)N=C1O", "delta_h_a_to_b_kcal_per_mol": 37.9, "delta_g_a_to_b_kcal_per_mol": 37.9, "b_at_equilibrium": "<1"}
{"tautomer_a": "COC(=O)C=NCCC(=O)O", "tautomer_b": "COC(=O)C=NCC=C(O)O", "delta_h_a_to_b_kcal_per_mol": 22.0, "delta_g_a_to_b_kcal_per_mol": 22.1, "b_at_equilibrium": "<1"}
{"tautomer_a": "CC(=O)NC(N)C(=O)NCC(N)=O", "tautomer_b": "CC(=O)NC(N)C(O)=NCC(=N)O", "delta_h_a_to_b_kcal_per_mol": 23.7, "delta_g_a_to_b_kcal_per_mol": 24.1, "b_at_equilibrium": "<1"}
{"tautomer_a": "CC(=O)NC(N)C(=O)NCC(N)=O", "tautomer_b": "CC(=O)NC(N)=C(O)NCC(=N)O", "delta_h_a_to_b_kcal_per_mol": 40.6, "delta_g_a_to_b_kcal_per_mol": 40.6, "b_at_equilibrium": "<1"}
{"tautomer_a": "CC(=O)NC(N)C(=O)NCC(N)=O", "tautomer_b": "C=C(O)NC(N)=C(O)NCC(N)=O", "delta_h_a_to_b_kcal_per_mol": 51.7, "delta_g_a_to_b_kcal_per_mol": 52.7, "b_at_equilibrium": "<1"}
{"tautomer_a": "CC(=O)NC(N)C(=O)NCC(N)=O", "tautomer_b": "CC(=O)NC(N)C(O)=NCC(N)=O", "delta_h_a_to_b_kcal_per_mol": 12.2, "delta_g_a_to_b_kcal_per_mol": 12.1, "b_at_equilibrium": "<1"}
{"tautomer_a": "C#CCNCC(C)=O", "tautomer_b": "C#CCNC=C(C)O", "delta_h_a_to_b_kcal_per_mol": 6.5, "delta_g_a_to_b_kcal_per_mol": 7.1, "b_at_equilibrium": "<1"}
{"tautomer_a": "C#CCNCC(C)=O", "tautomer_b": "C#CCNCC(=C)O", "delta_h_a_to_b_kcal_per_mol": 9.7, "delta_g_a_to_b_kcal_per_mol": 10.8, "b_at_equilibrium": "<1"}